## Computed bond dissociation enthalpies (gas phase, 298.15 K, some bonds left out, machine-learned potential, ±0.6 kcal/mol)

### C[Si](C)(C)CC(O)(C#N)c1ccc([N+](=O)[O-])cc1

bond	radicals formed	bond dissociation enthalpy (kcal/mol)
C-C	[CH2][Si](C)(C)C + N#C[C](O)c1ccc([N+](=O)[O-])cc1	67.0
C-O	C[Si](C)(C)C[C](C#N)c1ccc([N+](=O)[O-])cc1 + [OH] (hydroxyl radical)	72.3
C-C	C[Si](C)(C)C[C](O)C#N + O=[N+]([O-])c1cc[c]cc1	87.4
C-Si	[CH3] (methyl radical) + C[Si](C)CC(O)(C#N)c1ccc([N+](=O)[O-])cc1	93.4
C-Si	C[Si](C)C + [CH2]C(O)(C#N)c1ccc([N+](=O)[O-])cc1	94.2
C-C	C[Si](C)(C)C[C](O)c1ccc([N+](=O)[O-])cc1 + [C]#N	95.5
C-H	C[Si](C)(C)[CH]C(O)(C#N)c1ccc([N+](=O)[O-])cc1 + [H] (hydrogen atom)	99.4
C-H	[CH2][Si](C)(C)CC(O)(C#N)c1ccc([N+](=O)[O-])cc1 + [H] (hydrogen atom)	101.5
O-H	C[Si](C)(C)CC([O])(C#N)c1ccc([N+](=O)[O-])cc1 + [H] (hydrogen atom)	106.9
C-H	C[Si](C)(C)CC(O)(C#N)c1[c]cc([N+](=O)[O-])cc1 + [H] (hydrogen atom)	114.2
C-H	C[Si](C)(C)CC(O)(C#N)c1c[c]c([N+](=O)[O-])cc1 + [H] (hydrogen atom)	115.7

### Cc1ccc(C(C)(O)C#N)cc1

bond	radicals formed	bond dissociation enthalpy (kcal/mol)
C-C	Cc1ccc([C](O)C#N)cc1 + [CH3] (methyl radical)	69.2
C-O	C[C](C#N)c1ccc(C)cc1 + [OH] (hydroxyl radical)	75.2
C-C	Cc1cc[c]cc1 + C[C](O)C#N	89.5
C-H	[CH2]c1ccc(C(C)(O)C#N)cc1 + [H] (hydrogen atom)	89.7
C-C	C[C](O)c1ccc(C)cc1 + [C]#N	102.0
C-C	[CH3] (methyl radical) + CC(O)(C#N)c1cc[c]cc1	103.8
C-H	[CH2]C(O)(C#N)c1ccc(C)cc1 + [H] (hydrogen atom)	104.4
O-H	Cc1ccc(C(C)([O])C#N)cc1 + [H] (hydrogen atom)	108.4
C-H	Cc1[c]cc(C(C)(O)C#N)cc1 + [H] (hydrogen atom)	112.6
C-H	Cc1c[c]c(C(C)(O)C#N)cc1 + [H] (hydrogen atom)	113.1

### Cc1ccc(C(O)(C#N)CC(C)(C)C)cc1

bond	radicals formed	bond dissociation enthalpy (kcal/mol)
C-C	Cc1ccc([C](O)C#N)cc1 + [CH2]C(C)(C)C	66.5
C-O	Cc1ccc([C](C#N)CC(C)(C)C)cc1 + [OH] (hydroxyl radical)	72.3
C-C	C[C](C)CC(O)(C#N)c1ccc(C)cc1 + [CH3] (methyl radical)	83.5
C-C	Cc1cc[c]cc1 + CC(C)(C)C[C](O)C#N	86.7
C-C	[CH2]C(O)(C#N)c1ccc(C)cc1 + C[C](C)C (tert-butyl radical)	86.7
C-H	[CH2]c1ccc(C(O)(C#N)CC(C)(C)C)cc1 + [H] (hydrogen atom)	89.6
C-C	Cc1ccc([C](O)CC(C)(C)C)cc1 + [C]#N	98.8
C-H	Cc1ccc(C(O)(C#N)[CH]C(C)(C)C)cc1 + [H] (hydrogen atom)	99.8
C-H	[CH2]C(C)(C)CC(O)(C#N)c1ccc(C)cc1 + [H] (hydrogen atom)	101.6
C-C	[CH3] (methyl radical) + CC(C)(C)CC(O)(C#N)c1cc[c]cc1	103.9
O-H	Cc1ccc(C([O])(C#N)CC(C)(C)C)cc1 + [H] (hydrogen atom)	106.7
C-H	Cc1[c]cc(C(O)(C#N)CC(C)(C)C)cc1 + [H] (hydrogen atom)	112.6
C-H	Cc1c[c]c(C(O)(C#N)CC(C)(C)C)cc1 + [H] (hydrogen atom)	113.2

### N#CC(O)(C#N)CCCl

bond	radicals formed	bond dissociation enthalpy (kcal/mol)
C-C	N#C[C](O)C#N + [CH2]CCl	71.4
C-O	N#C[C](C#N)CCCl + [OH] (hydroxyl radical)	76.6
C-Cl	[CH2]CC(O)(C#N)C#N + [Cl] (chlorine atom)	83.0
C-C	[CH2]C(O)(C#N)C#N + [CH2]Cl	90.8
C-C	[C]#N + N#C[C](O)CCCl	96.2
C-H	N#CC(O)(C#N)C[CH]Cl + [H] (hydrogen atom)	97.5
C-H	N#CC(O)(C#N)[CH]CCl + [H] (hydrogen atom)	100.6
O-H	N#CC([O])(C#N)CCCl + [H] (hydrogen atom)	111.3

### N#CC(O)(C#N)Cc1ccc(F)cc1

bond	radicals formed	bond dissociation enthalpy (kcal/mol)
C-C	N#C[C](O)C#N + [CH2]c1ccc(F)cc1	61.9
C-O	N#C[C](C#N)Cc1ccc(F)cc1 + [OH] (hydroxyl radical)	77.7
C-H	N#CC(O)(C#N)[CH]c1ccc(F)cc1 + [H] (hydrogen atom)	92.6
C-C	[C]#N + N#C[C](O)Cc1ccc(F)cc1	98.2
C-C	[CH2]C(O)(C#N)C#N + Fc1cc[c]cc1	107.9
O-H	N#CC([O])(C#N)Cc1ccc(F)cc1 + [H] (hydrogen atom)	110.0
C-H	N#CC(O)(C#N)Cc1[c]cc(F)cc1 + [H] (hydrogen atom)	113.6
C-H	N#CC(O)(C#N)Cc1c[c]c(F)cc1 + [H] (hydrogen atom)	115.7
C-F	N#CC(O)(C#N)Cc1cc[c]cc1 + [F] (fluorine atom)	126.6

### N#CC(O)(CB(O)O)B(O)O

bond	radicals formed	bond dissociation enthalpy (kcal/mol)
C-C	N#C[C](O)B(O)O + [CH2]B(O)O	67.6
C-O	N#C[C](CB(O)O)B(O)O + [OH] (hydroxyl radical)	81.3
C-B	N#C[C](O)CB(O)O + O[B]O	89.4
C-H	N#CC(O)([CH]B(O)O)B(O)O + [H] (hydrogen atom)	97.4
C-C	[C]#N + OB(O)C[C](O)B(O)O	101.7
O-H	N#CC([O])(CB(O)O)B(O)O + [H] (hydrogen atom)	105.3
C-B	[CH2]C(O)(C#N)B(O)O + O[B]O	106.4
O-H	N#CC(O)(CB(O)O)B([O])O + [H] (hydrogen atom)	117.5
O-H	N#CC(O)(CB([O])O)B(O)O + [H] (hydrogen atom)	117.5
B-O	N#CC(O)(C[B]O)B(O)O + [OH] (hydroxyl radical)	152.2
B-O	N#CC(O)([B]O)CB(O)O + [OH] (hydroxyl radical)	153.5

### N#CC(O)(CB(O)O)OC(F)(F)F

bond	radicals formed	bond dissociation enthalpy (kcal/mol)
C-C	N#C[C](O)OC(F)(F)F + [CH2]B(O)O	82.2
C-O	N#C[C](O)CB(O)O + [O]C(F)(F)F	84.2
C-O	N#C[C](CB(O)O)OC(F)(F)F + [OH] (hydroxyl radical)	89.7
C-H	N#CC(O)([CH]B(O)O)OC(F)(F)F + [H] (hydrogen atom)	99.0
C-O	N#CC([O])(O)CB(O)O + F[C](F)F	100.7
C-C	[C]#N + OB(O)C[C](O)OC(F)(F)F	107.2
C-B	[CH2]C(O)(C#N)OC(F)(F)F + O[B]O	108.6
O-H	N#CC([O])(CB(O)O)OC(F)(F)F + [H] (hydrogen atom)	110.1
O-H	N#CC(O)(CB([O])O)OC(F)(F)F + [H] (hydrogen atom)	118.2
C-F	N#CC(O)(CB(O)O)O[C](F)F + [F] (fluorine atom)	127.3
B-O	N#CC(O)(C[B]O)OC(F)(F)F + [OH] (hydroxyl radical)	150.7

### N#CC(O)(CB(O)O)c1ccc(N)cc1

bond	radicals formed	bond dissociation enthalpy (kcal/mol)
C-C	N#C[C](O)c1ccc(N)cc1 + [CH2]B(O)O	65.9
C-O	N#C[C](CB(O)O)c1ccc(N)cc1 + [OH] (hydroxyl radical)	74.7
C-C	N#C[C](O)CB(O)O + Nc1cc[c]cc1	90.8
N-H	N#CC(O)(CB(O)O)c1ccc([NH])cc1 + [H] (hydrogen atom)	93.1
C-H	N#CC(O)([CH]B(O)O)c1ccc(N)cc1 + [H] (hydrogen atom)	96.5
C-C	[C]#N + Nc1ccc([C](O)CB(O)O)cc1	102.0
C-N	N#CC(O)(CB(O)O)c1cc[c]cc1 + [NH2] (amino radical)	105.3
O-H	N#CC([O])(CB(O)O)c1ccc(N)cc1 + [H] (hydrogen atom)	107.2
C-B	[CH2]C(O)(C#N)c1ccc(N)cc1 + O[B]O	108.0
C-H	N#CC(O)(CB(O)O)c1[c]cc(N)cc1 + [H] (hydrogen atom)	113.8
C-H	N#CC(O)(CB(O)O)c1c[c]c(N)cc1 + [H] (hydrogen atom)	114.5
O-H	N#CC(O)(CB([O])O)c1ccc(N)cc1 + [H] (hydrogen atom)	117.1
B-O	N#CC(O)(C[B]O)c1ccc(N)cc1 + [OH] (hydroxyl radical)	151.1